**Calculated bonds broken and formed (isolated molecules, 298.15 K, bond dissociation enthalpies in kJ/mol, machine-learned potential, ±2 kJ/mol)**

COCC(C)COC(C)=O + F → CC(=O)OCC(C)CF + CO; broken C-O in COCC(C)COC(C)=O 362, F-H in F 570; formed C-F in CC(=O)OCC(C)CF 474, O-H in CO 438; ΔH 932 - 912 = 20 kJ/mol